**Bond dissociation enthalpies (computed, isolated molecules, 298.15 K, machine-learned potential, ±0.02 eV)**

C#CCC[N+](C)(C)[O-]:

bond	radicals formed	bond dissociation enthalpy (eV)
C-H	[C]#CCC[N+](C)(C)[O-] + [H] (hydrogen atom)	5.773
C-C	[C]#C + [CH2]C[N+](C)(C)[O-]	5.413
C-H	C#CCC[N+]([CH2])(C)[O-] + [H] (hydrogen atom)	4.429
C-H	C#CC[CH][N+](C)(C)[O-] + [H] (hydrogen atom)	4.386
C-H	C#C[CH]C[N+](C)(C)[O-] + [H] (hydrogen atom)	3.843
C-C	C#C[CH2] + [CH2][N+](C)(C)[O-]	3.451

C=C(C)CC[N+](C)(C)[O-]:

bond	radicals formed	bond dissociation enthalpy (eV)
C-H	[CH]=C(C)CC[N+](C)(C)[O-] + [H] (hydrogen atom)	4.835
C-H	[CH2][N+](C)([O-])CCC(=C)C + [H] (hydrogen atom)	4.413
C-H	C=C(C)C[CH][N+](C)(C)[O-] + [H] (hydrogen atom)	4.322
C-C	C=[C]CC[N+](C)(C)[O-] + [CH3] (methyl radical)	4.312
C-C	C=[C]C + [CH2]C[N+](C)(C)[O-]	4.252
C-H	[CH2]C(=C)CC[N+](C)(C)[O-] + [H] (hydrogen atom)	3.829
C-H	C=C(C)[CH]C[N+](C)(C)[O-] + [H] (hydrogen atom)	3.757
C-C	[CH2]C(=C)C + [CH2][N+](C)(C)[O-]	3.349

CC#CCC[N+](C)(C)[O-]:

bond	radicals formed	bond dissociation enthalpy (eV)
C-C	[CH3] (methyl radical) + [C]#CCC[N+](C)(C)[O-]	5.430
C-C	[C]#CC + [CH2]C[N+](C)(C)[O-]	5.381
C-H	[CH2][N+](C)([O-])CCC#CC + [H] (hydrogen atom)	4.416
C-H	CC#CC[CH][N+](C)(C)[O-] + [H] (hydrogen atom)	4.386
C-H	[CH2]C#CCC[N+](C)(C)[O-] + [H] (hydrogen atom)	3.937
C-H	CC#C[CH]C[N+](C)(C)[O-] + [H] (hydrogen atom)	3.820
C-C	[CH2]C#CC + [CH2][N+](C)(C)[O-]	3.435